## Calculated geometry and vibrations (gas phase, Å, at the energy minimum)

### CCOc1c(C#N)ccnc1OC(C)(C)CC, C13H18N2O2

Vibrational wavenumbers, cm⁻¹: 30, 36, 44, 74, 77, 105, 119, 142, 168, 203, 210, 216, 230, 251, 267, 284, 309, 334, 353, 358, 387, 402, 442, 474, 493, 530, 562, 597, 643, 648, 741, 754, 790, 799, 824, 832, 839, 868, 927, 941, 947, 974, 1010, 1020, 1054, 1071, 1081, 1092, 1119, 1145, 1183, 1203, 1242, 1244, 1263, 1276, 1302, 1311, 1335, 1354, 1384, 1403, 1405, 1418, 1423, 1432, 1476, 1480, 1492, 1495, 1497, 1501, 1503, 1509, 1510, 1513, 1524, 1525, 1605, 1636, 2287, 3030, 3042, 3044, 3046, 3051, 3051, 3089, 3108, 3117, 3119, 3126, 3132, 3133, 3136, 3140, 3156, 3190, 3226
Zero-point energy: 7.965 eV
Entropy at 298.15 K (vibrations below 60 cm^-1 counted as 60): 567.9 J/(mol K)
Rotational constants (GHz): 0.687, 0.357, 0.274

35
CCOc1c(C#N)ccnc1OC(C)(C)CC
H 1.014 -2.091 2.243
H -0.304 2.795 -2.805
C -1.156 -4.003 0.659
H -0.998 2.970 2.022
H -1.371 1.421 -2.488
C -2.759 -2.259 -0.038
H -3.952 -0.593 -0.649
H 0.275 1.152 -3.095
H 2.242 1.584 -1.667
C -0.396 -1.782 0.020
H -0.477 3.597 -0.303
C -0.672 2.548 -0.066
C -2.956 -0.963 -0.450
H 2.058 2.136 -0.001
H 3.448 -1.614 0.452
H 1.690 3.234 -1.339
H 1.397 -0.575 1.394
N -1.959 -0.078 -0.635
H -1.720 2.358 -0.282
N -0.959 -5.077 1.042
H -0.664 1.276 1.690
H 3.476 -1.707 2.219
H -3.585 -2.940 0.099
C 0.195 1.724 -1.022
C -0.400 2.296 1.410
C 2.966 -2.055 1.322
H 0.646 2.456 1.668
C 1.515 -1.659 1.374
C -1.440 -2.672 0.206
C 1.638 2.200 -1.003
C -0.722 -0.470 -0.413
H 3.062 -3.137 1.264
C -0.343 1.768 -2.443
O 0.886 -2.179 0.188
O 0.327 0.341 -0.575

### CC(=O)CCO[SiH2]c1ccccc1, C10H14O2Si

Vibrational wavenumbers, cm⁻¹: 35, 57, 66, 84, 93, 114, 163, 166, 203, 268, 276, 348, 388, 398, 458, 468, 480, 601, 625, 641, 697, 712, 727, 752, 773, 779, 857, 873, 911, 941, 961, 963, 987, 996, 1011, 1015, 1043, 1049, 1095, 1105, 1142, 1167, 1174, 1202, 1208, 1236, 1301, 1315, 1358, 1384, 1405, 1421, 1444, 1463, 1471, 1483, 1514, 1522, 1614, 1637, 1770, 2250, 2262, 3028, 3035, 3048, 3085, 3104, 3108, 3159, 3160, 3173, 3183, 3193, 3204
Zero-point energy: 5.914 eV
Entropy at 298.15 K (vibrations below 60 cm^-1 counted as 60): 490.6 J/(mol K)
Rotational constants (GHz): 1.011, 0.600, 0.485

27
CC(=O)CCO[SiH2]c1ccccc1
H -2.827 -1.820 1.594
H 2.159 -1.047 1.902
C -2.240 1.449 0.918
C 0.641 -0.979 -1.465
C -2.952 0.269 1.114
Si 1.693 0.323 1.610
C 2.754 0.322 -0.923
H 1.851 0.040 -2.851
H 3.505 0.940 -1.413
C -2.278 -0.901 1.448
O 1.057 -1.915 -0.816
H -4.028 0.261 1.004
C 1.535 0.196 -1.814
H -1.235 -1.898 -1.912
H -0.375 -1.810 1.822
H 2.039 1.244 2.707
O 2.450 0.959 0.306
C -0.159 0.287 1.401
H 0.957 1.122 -1.800
C -0.857 1.455 1.064
H -0.802 -0.540 -2.994
C -0.771 -0.919 -1.973
H -0.314 2.381 0.913
H -1.327 -0.219 -1.344
C -0.893 -0.889 1.587
H -2.762 2.359 0.658
H 3.179 -0.667 -0.743

### C=COC(=O)CCc1ccccc1, C11H12O2

Vibrational wavenumbers, cm⁻¹: 17, 29, 68, 86, 117, 144, 176, 233, 325, 358, 410, 412, 465, 500, 562, 593, 629, 686, 712, 719, 765, 783, 859, 866, 888, 921, 950, 969, 988, 989, 1002, 1006, 1020, 1050, 1059, 1103, 1161, 1173, 1186, 1200, 1225, 1237, 1244, 1319, 1333, 1363, 1375, 1402, 1430, 1469, 1488, 1492, 1534, 1632, 1655, 1700, 1807, 3046, 3060, 3106, 3119, 3164, 3177, 3181, 3190, 3198, 3207, 3238, 3279
Zero-point energy: 5.570 eV
Entropy at 298.15 K (vibrations below 60 cm^-1 counted as 60): 461.9 J/(mol K)
Rotational constants (GHz): 1.404, 0.432, 0.399

25
C=COC(=O)CCc1ccccc1
H -3.099 -2.844 -3.383
C -0.966 2.259 1.605
C 1.294 -1.354 -0.133
H -0.893 0.179 2.140
H -1.948 2.411 2.032
H 1.588 -0.775 -1.007
H 1.135 -1.154 1.996
C -1.738 -2.351 -1.896
C -2.101 -2.507 -3.161
H 1.487 3.929 -0.025
H -1.420 -2.302 -3.974
C -0.141 -1.779 -0.288
H -0.763 4.292 0.943
O -0.904 -2.002 0.612
H -2.364 -2.535 -1.038
C 0.894 0.787 1.128
H 1.888 -2.272 -0.141
O -0.460 -1.916 -1.602
C 1.530 -0.578 1.161
C -0.303 3.316 0.992
H 2.539 1.702 0.097
C 0.961 3.111 0.448
C 1.552 1.855 0.516
H 2.605 -0.475 1.308
C -0.372 1.003 1.671